# Geometry (computed, isolated molecules, Å, at the energy minimum)

31
C12H16ClOP
H -0.626 -2.862 -2.626
H -2.507 2.039 -1.397
C -0.356 0.465 1.325
C 1.856 -0.900 3.111
H -0.402 -2.262 -0.245
C 0.110 -1.668 -0.991
H 1.734 0.625 0.925
Cl 0.440 -1.664 -4.966
H -1.788 2.900 2.439
C 1.388 -1.311 1.741
C 1.383 -0.150 -2.938
H 2.103 1.040 -1.311
C -0.029 -2.012 -2.329
H -0.236 0.783 2.363
H -2.615 0.493 -0.534
C 0.967 -0.149 0.846
H -1.155 -0.285 1.294
C 1.512 0.179 -1.592
H 2.212 -1.875 1.289
O 1.979 0.241 3.483
H 0.578 -2.035 1.873
H 1.873 0.436 -3.702
P -0.875 1.973 0.383
C 0.878 -0.568 -0.602
C -2.218 2.515 1.515
H -2.901 1.697 1.754
H -1.313 0.779 -1.707
C -1.927 1.239 -0.935
H 2.110 -1.737 3.787
C 0.610 -1.244 -3.295
H -2.784 3.318 1.044

Structure: CP(C)C[C@@H](CC=O)c1ccc(Cl)cc1